Bonds broken and formed (calculated, isolated molecules, 298.15 K, bond dissociation enthalpies in kcal/mol, machine-learned potential, ±0.5 kcal/mol):

COC(=O)C=CO + CCl (chloromethane) → COC(=O)C(C)=CO + Cl (hydrogen chloride); broken C-H in COC(=O)C=CO 117.5, C-Cl in CCl (chloromethane) 83.6; formed C-C in COC(=O)C(C)=CO 107.1, H-Cl in Cl (hydrogen chloride) 103.0; ΔH 201.1 - 210.1 = -9.0 kcal/mol